## Heats of reaction (computed, isolated molecules, 298.15 K, machine-learned potential, ±3 kJ/mol)

reaction: type, ΔH (kJ/mol), Gibbs energy of reaction (kJ/mol)
CCC(CC)C(=O)NCN(C)C + O → CCC(CC)C(=O)O + CN(C)CN: hydrolysis of the C(=O)-N bond, 23, 15
CCC(CC)C(=O)NCN(C)C + C → CC + CCC(C)C(=O)NCN(C)C: exchange of groups with methane, 9, 4
CCC(CC)C(=O)NCN(C)C + ClCl → CCC(CC)C(=O)NC(Cl)N(C)C + Cl: chlorination of a saturated carbon, -141, -140
CCC(CC)C(=O)NCN(C)C + ClCl → CCC(Cl)(CC)C(=O)NCN(C)C + Cl: chlorination of a saturated carbon, -136, -130
CCC(CN)C(=O)NCOC(C)=O + ClCl → CCC(CN)C(=O)NC(Cl)OC(C)=O + Cl: chlorination of a saturated carbon, -115, -112
CCC(CN)C(=O)NCOC(C)=O + O → CC(=O)OCN + CCC(CN)C(=O)O: hydrolysis of the C(=O)-N bond, 24, 15
CCC(CN)C(=O)NCOC(C)=O + ClCl → CC(=O)OCNC(=O)C(CN)C(C)Cl + Cl: chlorination of a saturated carbon, -127, -124
CCC(CN)C(=O)NCOC(C)=O + C → CC + CCC(CN)C(=O)NCOC=O: exchange of groups with methane, 49, 46
CCC(CN)C(=O)NCOC(C)=O + O → CC(=O)O + CCC(CN)C(=O)NCO: hydrolysis of the C(=O)-O bond, 15, 6
CCC(CS)C(=O)NCC(C)(C)C + C → CC(C)(C)C + CCC(CS)C(=O)NC: exchange of groups with methane, 12, 1
CCC(CS)C(=O)NCC(C)(C)C + O → CC(C)(C)CN + CCC(CS)C(=O)O: hydrolysis of the C(=O)-N bond, 29, 18
CCC(CS)C(=O)NCC(C)(C)C + C → CCCC(=O)NCC(C)(C)C + CCS: exchange of groups with methane, 14, 0
CCC(CS)C(=O)NCC(C)(C)C + ClCl → CC(Cl)C(CS)C(=O)NCC(C)(C)C + Cl: chlorination of a saturated carbon, -135, -132
CCC(CS)C(=O)NCC(C)(C)C + ClCl → CCC(CS)C(=O)NC(Cl)C(C)(C)C + Cl: chlorination of a saturated carbon, -135, -133
CCC(CSC)C(=O)NCN + ClCl → CSCC(CCCl)C(=O)NCN + Cl: chlorination of a saturated carbon, -115, -115
CCC(CSC)C(=O)NCN + OO → CCC(CS(C)=O)C(=O)NCN + O: oxidation of the sulfur atom with hydrogen peroxide, -227, -218
CCC(CSC)C(=O)NCN + O → CCC(CSC)C(=O)O + NCN: hydrolysis of the C(=O)-N bond, 27, 21
CCC(CSC)C(=O)NCN + C → CCCC(=O)NCN + CCSC: exchange of groups with methane, 16, 3
CCC(CSC)C(=O)NCN + ClCl → CCC(CSCCl)C(=O)NCN + Cl: chlorination of a saturated carbon, -115, -114
CCC(S)C(=O)NCS + ClCl → CCC(S)(Cl)C(=O)NCS + Cl: chlorination of a saturated carbon, -118, -113
CCC(S)C(=O)NCS + ClCl → CC(Cl)C(S)C(=O)NCS + Cl: chlorination of a saturated carbon, -132, -126
CCC(S)C(=O)NCS + O → CCC(S)C(=O)O + NCS: hydrolysis of the C(=O)-N bond, 28, 20
CCC(S)C(=O)NCS + C → CC(=O)NCS + CCCS: exchange of groups with methane, 17, 4
CCC(SC)C(=O)NCCl + OO → CCC(C(=O)NCCl)S(C)=O + O: oxidation of the sulfur atom with hydrogen peroxide, -230, -220
CCC(SC)C(=O)NCCl + O → CCC(SC)C(=O)O + NCCl: hydrolysis of the C(=O)-N bond, 18, 12
CCC(SC)C(=O)NCCl + ClCl → CCC(SC)C(=O)NC(Cl)Cl + Cl: chlorination of a saturated carbon, -108, -105
CCC(SC)C(=O)NCCl + ClCl → CCC(Cl)(SC)C(=O)NCCl + Cl: chlorination of a saturated carbon, -115, -111
CCC(SC)C(=O)NCCl + C → CC(=O)NCCl + CCCSC: exchange of groups with methane, 31, 18
CCC(SC)C(=O)NCCl + O → CCC(SC)C(=O)NCO + Cl: exchange of chlorine for hydroxyl, 5, 8
CCC(SC)C(=O)NCCl + C → CCC + CSCC(=O)NCCl: exchange of groups with methane, 18, 11
CCCC(C(=O)NCC=O)C1CC1 + C#N → CCCC(C(=O)NCC(O)C#N)C1CC1: addition of hydrogen cyanide to the carbonyl group, -69, -18
CCCC(C(=O)NCC=O)C1CC1 + ClCl → CC(Cl)CC(C(=O)NCC=O)C1CC1 + Cl: chlorination of a saturated carbon, -137, -133
CCCC(C(=O)NCC=O)C1CC1 + NO → CCCC(C(=O)NCC=NO)C1CC1 + O: oxime formation, -46, -39
CCCC(C(=O)NCC=O)C1CC1 + [H][H] → CCCC(CCC)C(=O)NCC=O: opening of the three-membered ring with hydrogen, -150, -119
CCCC(C(=O)NCC=O)C1CC1 + O → CCCC(C(=O)NCC(O)O)C1CC1: hydration of the carbonyl group, -42, 11
CCCC(C(=O)NCC=O)C1CC1 + CN → CCCC(C(=O)NCC=NC)C1CC1 + O: imine formation with methylamine, -12, -2
CCCC(C(=O)NCC=O)C1CC1 + CO → CCCC(C(=O)NCC(O)OC)C1CC1: addition of methanol to the carbonyl group, -59, -1
CCCC(C(=O)NCC=O)C1CC1 + ClCl → CCC(Cl)C(C(=O)NCC=O)C1CC1 + Cl: chlorination of a saturated carbon, -130, -125
CCCC(C(=O)NCS(C)(=O)=O)c1ccccc1 + ClCl → CCCC(C(=O)NCS(=O)(=O)CCl)c1ccccc1 + Cl: chlorination of a saturated carbon, -97, -94
CCCC(C(=O)NCS(C)(=O)=O)c1ccccc1 + C → CC + CCC(C(=O)NCS(C)(=O)=O)c1ccccc1: exchange of groups with methane, 14, 9
CCCC(C(=O)NCS(C)(=O)=O)c1ccccc1 + O[N+](=O)[O-] → CCCC(C(=O)NCS(C)(=O)=O)c1ccccc1[N+](=O)[O-] + O: nitration of the aromatic ring with nitric acid, -112, -104
CCCC(C(=O)NCS(C)(=O)=O)c1ccccc1 + C → CC(=O)NCS(C)(=O)=O + CCCCc1ccccc1: exchange of groups with methane, 21, 1
CCCC(C(=O)NCS(C)(=O)=O)c1ccccc1 + ClCl → CS(=O)(=O)CNC(=O)C(CCCCl)c1ccccc1 + Cl: chlorination of a saturated carbon, -118, -114
CCCC(C(=O)NCS(C)(=O)=O)c1ccccc1 + ClCl → CCCC(C(=O)NCS(C)(=O)=O)c1ccccc1Cl + Cl: chlorination of the aromatic ring, -112, -109
CCCC(C(=O)NCS(C)(=O)=O)c1ccccc1 + O → CCCC(C(=O)O)c1ccccc1 + CS(=O)(=O)CN: hydrolysis of the C(=O)-N bond, 31, 18
CCCC(C(=O)NCS(C)(=O)=O)c1ccccc1 + ClCl → CCCC(C(=O)NCS(C)(=O)=O)c1cccc(Cl)c1 + Cl: chlorination of the aromatic ring, -122, -121
CCCC(Cc1ccccc1)C(=O)NCF + ClCl → CCCC(Cc1ccccc1)C(=O)NC(F)Cl + Cl: chlorination of a saturated carbon, -126, -123
CCCC(Cc1ccccc1)C(=O)NCF + O[N+](=O)[O-] → CCCC(Cc1ccccc1[N+](=O)[O-])C(=O)NCF + O: nitration of the aromatic ring with nitric acid, -123, -114
CCCC(Cc1ccccc1)C(=O)NCF + ClCl → CCCC(Cc1ccc(Cl)cc1)C(=O)NCF + Cl: chlorination of the aromatic ring, -125, -122
CCCC(Cc1ccccc1)C(=O)NCF + ClCl → CCC(Cl)C(Cc1ccccc1)C(=O)NCF + Cl: chlorination of a saturated carbon, -128, -123
CCCC(Cc1ccccc1)C(=O)NCF + O[N+](=O)[O-] → CCCC(Cc1cccc([N+](=O)[O-])c1)C(=O)NCF + O: nitration of the aromatic ring with nitric acid, -129, -121
CCCC(Cc1ccccc1)C(=O)NCF + C → CC(Cc1ccccc1)C(=O)NCF + CCC: exchange of groups with methane, 18, 11
CCCC(Cc1ccccc1)C(=O)NCF + ClCl → CCCC(Cc1cccc(Cl)c1)C(=O)NCF + Cl: chlorination of the aromatic ring, -111, -106
CCCC(Cc1ccccc1)C(=O)NCF + C → CC(=O)NCF + CCCCCc1ccccc1: exchange of groups with methane, 24, 8
CCCC(Cl)C(=O)NCC(=O)OC + ClCl → CCCC(Cl)C(=O)NCC(=O)OCCl + Cl: chlorination of a saturated carbon, -113, -108
CCCC(Cl)C(=O)NCC(=O)OC + C → CCCC(Cl)C(=O)NCC + COC=O: exchange of groups with methane, 35, 25
CCCC(Cl)C(=O)NCC(=O)OC → CCC=CC(=O)NCC(=O)OC + Cl: loss of hydrogen chloride, 53, 7
CCCC(Cl)C(=O)NCC(=O)OC + O → CCCC(Cl)C(=O)NCC(=O)O + CO: hydrolysis of the C(=O)-O bond, 24, 19
CCCC(Cl)C(=O)NCC(=O)OC + C → CCCC(Cl)C(=O)NC + COC(C)=O: exchange of groups with methane, 14, -1
CCCC(Cl)C(=O)NCC(=O)OC + O → CCCC(Cl)C(=O)O + COC(=O)CN: hydrolysis of the C(=O)-N bond, 40, 30
CCCC(Cl)C(=O)NCC(=O)OC + ClCl → CCC(Cl)C(Cl)C(=O)NCC(=O)OC + Cl: chlorination of a saturated carbon, -119, -113
CCCC(Cl)C(=O)NCC(=O)OC + O → CCCC(O)C(=O)NCC(=O)OC + Cl: exchange of chlorine for hydroxyl, 24, 27
CCCC(OC(C)=O)C(=O)NCOC(C)=O + ClCl → CC(=O)OCNC(=O)C(CCCCl)OC(C)=O + Cl: chlorination of a saturated carbon, -118, -114
CCCC(OC(C)=O)C(=O)NCOC(C)=O + C → CC(=O)NCOC(C)=O + CCCCOC(C)=O: exchange of groups with methane, 15, -4
CCCC(OC(C)=O)C(=O)NCOC(C)=O + ClCl → CCCC(Cl)(OC(C)=O)C(=O)NCOC(C)=O + Cl: chlorination of a saturated carbon, -109, -104
CCCC(OC(C)=O)C(=O)NCOC(C)=O + O → CC(=O)O + CCCC(O)C(=O)NCOC(C)=O: hydrolysis of the C(=O)-O bond, 9, -1
CCCC(OC(C)=O)C(=O)NCOC(C)=O + O → CC(=O)O + CCCC(OC(C)=O)C(=O)NCO: hydrolysis of the C(=O)-O bond, 9, 0
CCCC(OC(C)=O)C(=O)NCOC(C)=O + O → CC(=O)OCN + CCCC(OC(C)=O)C(=O)O: hydrolysis of the C(=O)-N bond, 23, 10
CCCC(OC(C)=O)C(=O)NCS + O → CCCC(OC(C)=O)C(=O)O + NCS: hydrolysis of the C(=O)-N bond, 28, 19
CCCC(OC(C)=O)C(=O)NCS + ClCl → CC(=O)OC(CCCCl)C(=O)NCS + Cl: chlorination of a saturated carbon, -119, -117
CCCC(OC(C)=O)C(=O)NCS + C → CC(=O)NCS + CCCCOC(C)=O: exchange of groups with methane, 18, 2
CCCC(OC(C)=O)C(=O)NCS + ClCl → CCCC(Cl)(OC(C)=O)C(=O)NCS + Cl: chlorination of a saturated carbon, -114, -110
CCCC(OC(C)=O)C(=O)NCS + O → CC(=O)O + CCCC(O)C(=O)NCS: hydrolysis of the C(=O)-O bond, 8, 0
CCCC(OC(C)=O)C(=O)NCS + C → CC(=O)OCC(=O)NCS + CCCC: exchange of groups with methane, 28, 20